Computed positions (Å) and forces (eV/Å, ±0.009), one bond to hydrogen stretched or pressed. Atoms in the order of the SMILES, hydrogens last

| molecule | bond | relaxed length (Å) | length (Å) | force on H, away from its neighbour (eV/Å) | energy above the relaxed shape (eV) |
| --- | --- | --- | --- | --- | --- |
| C[C@H](CCF)OC(=O)C[S@](C)=O | C4–H19 | 1.10 | 1.31 | -4.02 | 0.54 |
| CC(C)(C)/C=C/O | C3–H11 | 1.09 | 1.31 | -3.89 | 0.52 |

# C[C@H](CCF)OC(=O)C[S@](C)=O

Positions:
C1 2.30 -1.20 1.27
C2 1.43 -0.62 0.18
C3 2.19 0.28 -0.78
C4 1.33 0.77 -1.92
F5 0.89 -0.32 -2.67
O6 0.42 0.22 0.79
C7 -0.74 -0.36 1.08
O8 -0.99 -1.53 0.95
C9 -1.74 0.66 1.56
S10 -2.65 1.43 0.17
C11 -3.28 -0.07 -0.58
O12 -1.65 1.99 -0.76
H13 1.70 -1.81 1.94
H14 2.79 -0.41 1.83
H15 3.07 -1.84 0.83
H16 0.92 -1.41 -0.37
H17 3.03 -0.28 -1.19
H18 2.59 1.14 -0.24
H19 0.27 1.40 -1.49
H20 1.90 1.42 -2.59
H21 -2.49 0.18 2.20
H22 -1.26 1.49 2.07
H23 -3.88 0.26 -1.43
H24 -2.45 -0.69 -0.92
H25 -3.90 -0.60 0.14

Forces:
C1 -0.01 0.01 -0.01
C2 0.03 0.01 0.01
C3 -0.20 0.07 0.05
C4 -2.93 1.60 1.11
F5 0.01 0.17 0.11
O6 -0.02 -0.01 0.04
C7 0.05 -0.02 -0.02
O8 -0.02 0.00 0.01
C9 0.00 0.01 0.01
S10 -0.06 -0.04 0.07
C11 -0.02 0.01 -0.02
O12 0.00 0.05 -0.03
H13 0.00 0.00 0.01
H14 0.00 -0.01 0.00
H15 0.00 0.00 0.00
H16 0.00 0.00 -0.01
H17 0.01 -0.02 -0.03
H18 -0.01 0.00 -0.01
H19 3.28 -1.91 -1.31
H20 -0.13 0.07 0.02
H21 0.00 0.01 -0.01
H22 0.00 0.00 0.00
H23 0.01 -0.01 0.01
H24 0.01 -0.01 0.00
H25 0.01 0.01 0.00

# CC(C)(C)/C=C/O

Positions:
C1 0.00 0.43 -1.54
C2 -0.21 0.39 -0.03
C3 0.46 1.62 0.61
C4 -1.71 0.43 0.28
C5 0.37 -0.85 0.60
C6 1.01 -1.83 -0.05
O7 1.54 -2.95 0.52
H8 1.06 0.42 -1.79
H9 -0.49 -0.41 -2.03
H10 -0.44 1.35 -1.94
H11 -0.07 2.72 0.14
H12 1.52 1.63 0.39
H13 0.33 1.61 1.69
H14 -2.16 1.34 -0.12
H15 -2.22 -0.42 -0.17
H16 -1.89 0.40 1.35
H17 0.26 -0.94 1.67
H18 1.17 -1.83 -1.12
H19 1.38 -2.92 1.47

Forces:
C1 -0.04 0.02 0.00
C2 -0.12 0.21 -0.13
C3 -1.37 2.69 -1.20
C4 -0.03 -0.02 -0.02
C5 0.05 0.05 0.07
C6 0.01 0.01 -0.01
O7 -0.01 0.01 -0.03
H8 0.02 0.00 -0.01
H9 0.00 -0.02 -0.01
H10 0.01 -0.02 0.02
H11 1.59 -3.26 1.40
H12 -0.05 0.17 -0.09
H13 -0.09 0.17 -0.05
H14 0.02 0.00 0.00
H15 0.01 0.00 0.01
H16 0.00 0.00 0.01
H17 0.00 -0.01 0.00
H18 0.00 -0.01 0.01
H19 0.00 0.00 0.02